Computed isomers (isolated molecules, 298.15 K)

C5H10N2 (±0.7 kJ/mol)

{"isomer": "C=CC[C@@H]1C[N@@]1N", "enthalpy_above_the_lowest_of_these_kj_per_mol": 0.0}
{"isomer": "C=CC[C@@H]1C[N@]1N", "enthalpy_above_the_lowest_of_these_kj_per_mol": 2.6}

C12H12ClNO3 (±3 kJ/mol)

{"isomer": "CC(=O)N[C@@H]1C(=O)OC[C@@H]1c1ccc(Cl)cc1", "enthalpy_above_the_lowest_of_these_kj_per_mol": 0.0}
{"isomer": "COC[C@@H]1C(=O)NC(=O)[C@H]1c1ccc(Cl)cc1", "enthalpy_above_the_lowest_of_these_kj_per_mol": 32.6}
{"isomer": "CC(=O)NCOC(=O)/C=C/c1ccc(Cl)cc1", "enthalpy_above_the_lowest_of_these_kj_per_mol": 39.4}
{"isomer": "C=C[C@@H](OC(=O)Cc1ccc(Cl)cc1)C(N)=O", "enthalpy_above_the_lowest_of_these_kj_per_mol": 57.9}

C11H13F3N2O (±3 kJ/mol)

{"isomer": "NC[C@@H](CC(N)=O)c1ccc(C(F)(F)F)cc1", "enthalpy_above_the_lowest_of_these_kj_per_mol": 0.0}
{"isomer": "CN(C)c1ccnc2c1C[C@@H](OC(F)(F)F)C2", "enthalpy_above_the_lowest_of_these_kj_per_mol": 91.2}
{"isomer": "Cc1ccc(O[C@@H]2CN[C@@H](C(F)(F)F)C2)cn1", "enthalpy_above_the_lowest_of_these_kj_per_mol": 108.6}
{"isomer": "FC(F)(F)Oc1cc2c(nn1)CCCCCC2", "enthalpy_above_the_lowest_of_these_kj_per_mol": 167.1}
{"isomer": "CN(C)[C@@H](Cc1ccc(C(F)(F)F)cc1)N=O", "enthalpy_above_the_lowest_of_these_kj_per_mol": 323.8}

C8H12O2 (±1.9 kJ/mol)

{"isomer": "C=C(C)/C=C(/C)OC(C)=O", "enthalpy_above_the_lowest_of_these_kj_per_mol": 0.0}
{"isomer": "C/C(=C\\C(=O)O)C1CCC1", "enthalpy_above_the_lowest_of_these_kj_per_mol": 0.7}
{"isomer": "C/C(=C\\CC(=O)O)C1CC1", "enthalpy_above_the_lowest_of_these_kj_per_mol": 19.1}
{"isomer": "CC(=O)O/C=C(\\C)C1CC1", "enthalpy_above_the_lowest_of_these_kj_per_mol": 45.6}
{"isomer": "CC(=O)C/C(O)=C/C1CC1", "enthalpy_above_the_lowest_of_these_kj_per_mol": 70.4}
{"isomer": "O=CC/C(O)=C/C1CCC1", "enthalpy_above_the_lowest_of_these_kj_per_mol": 97.5}
{"isomer": "C=C(C)/C=C(\\O)C[C@@H]1CO1", "enthalpy_above_the_lowest_of_these_kj_per_mol": 144.4}
{"isomer": "O/C(=C\\C1CC1)C[C@@H]1CO1", "enthalpy_above_the_lowest_of_these_kj_per_mol": 189.7}